## Enthalpies of homolysis (calculated, gas phase, 298.15 K, from a machine-learned potential, ±0.02 eV)

### O=C1C=CCC(c2ccc(Cl)cc2)C1

| bond | radicals formed | enthalpy of homolysis (eV) |
| --- | --- | --- |
| C-H | O=C1C=C[CH]C(c2ccc(Cl)cc2)C1 + hydrogen atom ([H]) | 3.600 |
| C-H | O=C1C=CC[C](c2ccc(Cl)cc2)C1 + hydrogen atom ([H]) | 3.797 |
| C-H | O=C1[CH]C(c2ccc(Cl)cc2)CC=C1 + hydrogen atom ([H]) | 4.029 |
| C-Cl | O=C1C=CCC(c2cc[c]cc2)C1 + chlorine atom ([Cl]) | 4.210 |
| C-C | O=C1C=CC[CH]C1 + Clc1cc[c]cc1 | 4.410 |
| C-H | O=C1C=[C]CC(c2ccc(Cl)cc2)C1 + hydrogen atom ([H]) | 4.700 |
| C-H | O=C1C=CCC(c2[c]cc(Cl)cc2)C1 + hydrogen atom ([H]) | 4.860 |
| C-H | O=C1[C]=CCC(c2ccc(Cl)cc2)C1 + hydrogen atom ([H]) | 4.905 |
| C-H | O=C1C=CCC(c2c[c]c(Cl)cc2)C1 + hydrogen atom ([H]) | 4.961 |

### CC(C)CNC(=O)C(CN)C(=O)O

| bond | radicals formed | enthalpy of homolysis (eV) |
| --- | --- | --- |
| C-C | CC(C)CNC(=O)[CH]C(=O)O + [CH2]N | 3.380 |
| C-C | isopropyl radical (C[CH]C) + [CH2]NC(=O)C(CN)C(=O)O | 3.517 |
| C-C | CC(C)CN[C]=O + NC[CH]C(=O)O | 3.684 |
| C-H | CC(C)CNC(=O)[C](CN)C(=O)O + hydrogen atom ([H]) | 3.868 |
| C-C | CC(C)CNC(=O)[CH]CN + O=[C]O | 3.890 |
| C-C | methyl radical ([CH3]) + C[CH]CNC(=O)C(CN)C(=O)O | 3.893 |
| C-N | [CH2]C(C(=O)O)C(=O)NCC(C)C + amino radical ([NH2]) | 3.906 |
| C-H | CC(C)[CH]NC(=O)C(CN)C(=O)O + hydrogen atom ([H]) | 4.053 |
| C-H | CC(C)CNC(=O)C([CH]N)C(=O)O + hydrogen atom ([H]) | 4.073 |
| C-H | C[C](C)CNC(=O)C(CN)C(=O)O + hydrogen atom ([H]) | 4.167 |
| C-N | [CH2]C(C)C + [NH]C(=O)C(CN)C(=O)O | 4.278 |
| C-H | [CH2]C(C)CNC(=O)C(CN)C(=O)O + hydrogen atom ([H]) | 4.318 |
| N-H | CC(C)CNC(=O)C(C[NH])C(=O)O + hydrogen atom ([H]) | 4.354 |
| C-N | CC(C)C[NH] + NCC([C]=O)C(=O)O | 4.417 |
| N-H | CC(C)C[N]C(=O)C(CN)C(=O)O + hydrogen atom ([H]) | 4.777 |
| C-O | CC(C)CNC(=O)C([C]=O)CN + hydroxyl radical ([OH]) | 4.850 |
| O-H | CC(C)CNC(=O)C(CN)C([O])=O + hydrogen atom ([H]) | 4.899 |

### COC1CCCCNC1

| bond | radicals formed | enthalpy of homolysis (eV) |
| --- | --- | --- |
| C-O | methyl radical ([CH3]) + [O]C1CCCCNC1 | 3.602 |
| C-O | methoxy radical (C[O]) + [CH]1CCCCNC1 | 3.668 |
| C-H | COC1CCC[CH]NC1 + hydrogen atom ([H]) | 3.930 |
| C-H | COC1[CH]NCCCC1 + hydrogen atom ([H]) | 3.983 |
| C-H | CO[C]1CCCCNC1 + hydrogen atom ([H]) | 4.097 |
| N-H | COC1CCCC[N]C1 + hydrogen atom ([H]) | 4.112 |
| C-H | [CH2]OC1CCCCNC1 + hydrogen atom ([H]) | 4.158 |
| C-H | COC1CC[CH]CNC1 + hydrogen atom ([H]) | 4.184 |
| C-H | COC1C[CH]CCNC1 + hydrogen atom ([H]) | 4.258 |
| C-H | COC1[CH]CCCNC1 + hydrogen atom ([H]) | 4.259 |